Reaction enthalpies from bond strengths (computed, gas phase, 298.15 K, bond dissociation enthalpies in kcal/mol, machine-learned potential, ±0.5 kcal/mol):

CC(=O)c1ccnc(O)c1 + chlorine (ClCl) → CC(=O)c1cc(O)nc(Cl)c1 + hydrogen chloride (Cl)
Broken: C-H in CC(=O)c1ccnc(O)c1 109.0, Cl-Cl in chlorine (ClCl) 57.8
Formed: C-Cl in CC(=O)c1cc(O)nc(Cl)c1 93.7, H-Cl in hydrogen chloride (Cl) 103.0
ΔH = 166.8 - 196.7 = -29.9 kcal/mol